Computed positions (Å) and forces (eV/Å, ±0.009), distorted molecules. Atoms in the order of the SMILES, hydrogens last

COc1ccc(C/C(O)=C\Cl)cc1:

Energy above the relaxed shape: 11.800 eV

atom x y z Fx Fy Fz
C1 -2.549 -3.335 -1.038 0.933 4.688 1.758
O2 -1.565 -2.389 -1.824 -0.585 -0.521 4.091
C3 -1.101 -1.360 -0.939 0.583 -0.326 -0.116
C4 -1.440 -0.885 0.481 -8.614 -22.293 -11.964
C5 -1.052 0.152 0.713 6.948 17.341 9.842
C6 0.024 0.741 0.171 2.432 5.598 0.594
C7 0.785 1.916 0.834 -7.498 4.289 -4.717
C8 2.053 1.650 1.087 12.347 1.737 4.162
O9 2.333 0.585 1.982 1.837 1.894 -0.139
C10 3.246 2.420 1.095 -15.961 3.518 -6.376
Cl11 3.129 3.902 0.125 0.669 -0.242 0.468
C12 0.381 0.463 -1.093 7.638 8.433 1.595
C13 -0.106 -0.578 -1.513 -4.780 -10.602 -10.633
H14 -3.387 -2.596 -0.966 0.430 -0.460 1.141
H15 -2.171 -3.657 0.081 -0.806 0.267 -3.448
H16 -3.004 -3.875 -1.795 0.277 -2.504 -0.989
H17 -2.253 -1.456 0.805 -0.895 -0.387 1.633
H18 -1.277 0.286 1.766 0.010 1.862 0.386
H19 0.188 2.297 1.651 0.142 0.029 0.601
H20 0.785 3.080 -0.023 -0.017 -3.568 2.364
H21 1.572 0.246 1.671 -4.117 -4.588 -0.050
H22 4.055 2.194 1.350 11.929 -3.590 4.027
H23 1.317 1.035 -1.638 -2.671 -1.324 1.466
H24 0.046 -0.900 -2.892 -0.231 0.750 4.302

O=C[C@@H](Br)/C=C/CCO:

Energy above the relaxed shape: 1.215 eV

atom x y z Fx Fy Fz
O1 1.740 -1.771 -0.639 2.057 4.329 -0.728
C2 2.374 -0.691 -0.946 -2.125 -4.638 -0.165
C3 1.701 0.678 -1.001 3.055 0.078 0.193
Br4 2.276 1.392 -2.805 -0.154 -0.128 0.693
C5 0.300 0.633 -0.864 -3.575 0.984 4.317
C6 -0.350 1.010 0.369 3.324 -1.815 -5.094
C7 -1.706 0.604 0.634 -3.002 1.321 -0.422
C8 -1.846 -0.711 1.357 4.243 0.897 1.233
O9 -1.448 -1.786 0.575 2.467 -0.203 -0.936
H10 3.398 -0.846 -1.359 -0.413 0.636 0.527
H11 2.202 1.291 -0.219 -0.281 -0.056 -0.703
H12 -0.260 0.086 -1.581 -0.504 -0.184 -0.656
H13 0.336 1.371 1.102 -0.049 0.507 0.769
H14 -2.156 1.406 1.272 -0.040 -0.655 -0.377
H15 -2.362 0.520 -0.307 1.198 0.309 1.122
H16 -2.815 -0.867 1.611 -2.827 -0.465 0.893
H17 -1.190 -0.594 2.320 -1.182 -0.530 -1.280
H18 -0.476 -1.644 0.291 -2.191 -0.387 0.617